Calculated geometry and vibrations (isolated molecules, Å, at the energy minimum)

CC[C@H]1[C@H](CCOC=O)[C@@]2(F)NCCCC[C@]2(CCO)[C@@H]1Cl, C16H27ClFNO3

Frequencies (harmonic, cm-1): 29, 36, 47, 62, 64, 90, 93, 116, 122, 153, 172, 180, 182, 196, 212, 229, 246, 264, 269, 275, 281, 306, 322, 334, 335, 361, 378, 386, 390, 418, 429, 491, 500, 512, 569, 619, 627, 653, 689, 716, 754, 774, 793, 804, 807, 816, 849, 869, 902, 916, 936, 942, 957, 975, 998, 1011, 1022, 1033, 1048, 1050, 1067, 1077, 1092, 1103, 1108, 1112, 1140, 1162, 1167, 1180, 1195, 1212, 1216, 1229, 1235, 1253, 1264, 1271, 1279, 1286, 1299, 1315, 1318, 1322, 1332, 1339, 1347, 1351, 1372, 1374, 1385, 1391, 1397, 1404, 1406, 1407, 1411, 1426, 1428, 1438, 1464, 1484, 1487, 1491, 1501, 1503, 1505, 1506, 1511, 1514, 1523, 1528, 1537, 1777, 3008, 3008, 3020, 3034, 3035, 3037, 3039, 3045, 3052, 3060, 3061, 3071, 3074, 3076, 3078, 3079, 3082, 3100, 3101, 3106, 3109, 3117, 3117, 3128, 3177, 3592, 3856
Zero-point energy: 1120.4 kJ/mol
Entropy at 298.15 K (vibrations below 60 cm^-1 counted as 60): 657.7 J/(mol K)
Rotational constants (GHz): 0.360, 0.189, 0.157

49
CC[C@H]1[C@H](CCOC=O)[C@@]2(F)NCCCC[C@]2(CCO)[C@@H]1Cl
C 0.799 0.203 -0.008
H 0.891 -2.504 -5.827
O 1.519 -1.791 -4.083
H 2.372 0.250 3.798
C 2.542 1.856 0.727
H -1.312 1.851 0.674
C -0.049 0.202 1.292
C 0.765 -0.253 2.505
C -3.216 -0.418 -1.585
C 0.364 -0.344 -2.522
C 1.897 0.684 2.916
O -0.497 -2.771 -4.368
H -2.164 -0.214 0.989
C -0.662 1.597 1.514
C -2.300 -1.596 -1.273
C 2.972 0.929 1.859
H 3.335 -0.017 1.459
H 1.172 -1.241 2.303
H 1.495 1.651 3.235
C 1.221 -1.587 -2.683
H -4.141 -0.770 -2.038
C -0.196 -0.095 -1.125
H 3.818 1.420 2.347
H -0.830 0.793 -1.195
O -2.218 2.913 2.702
N 1.579 1.338 -0.252
C -1.492 1.692 2.779
H -0.847 1.687 3.661
H 1.980 1.296 -1.175
H -2.755 0.277 -2.287
H 0.720 -2.473 -2.303
F 1.635 -0.976 0.066
H -2.705 3.027 3.519
H 2.188 -1.489 -2.205
Cl -1.477 -2.166 2.003
H -0.486 -0.438 -3.201
H 0.109 2.363 1.544
H 0.930 0.526 -2.863
C -1.019 -1.236 -0.526
C 0.564 -2.395 -4.790
H -0.389 -2.125 -0.478
H -3.486 0.144 -0.690
H 2.138 2.770 1.174
H 0.086 -0.373 3.350
C -1.229 -0.764 0.913
H -2.176 0.841 2.863
H -2.839 -2.333 -0.675
H -2.028 -2.096 -2.205
H 3.426 2.156 0.165

CC[C@H]1[C@H](CCOC=O)[C@@]2(F)NCCCC[C@@]2(CCO)[C@@H]1Cl, C16H27ClFNO3

Frequencies (harmonic, cm-1): 22, 30, 53, 58, 66, 70, 92, 132, 139, 145, 160, 184, 190, 200, 211, 225, 243, 246, 254, 274, 280, 293, 308, 326, 337, 343, 347, 365, 372, 406, 456, 478, 484, 506, 550, 558, 589, 670, 707, 759, 769, 794, 800, 810, 816, 839, 854, 879, 914, 925, 958, 967, 993, 1002, 1008, 1024, 1044, 1046, 1053, 1060, 1065, 1080, 1109, 1111, 1119, 1125, 1146, 1157, 1160, 1176, 1186, 1195, 1211, 1225, 1227, 1245, 1254, 1268, 1272, 1278, 1286, 1299, 1302, 1314, 1322, 1333, 1338, 1355, 1358, 1370, 1375, 1386, 1391, 1394, 1397, 1402, 1410, 1415, 1421, 1431, 1460, 1481, 1484, 1492, 1497, 1500, 1503, 1508, 1510, 1512, 1513, 1529, 1542, 1783, 2976, 3004, 3007, 3021, 3037, 3040, 3043, 3045, 3046, 3052, 3057, 3058, 3060, 3065, 3068, 3072, 3078, 3085, 3095, 3100, 3104, 3114, 3115, 3123, 3127, 3564, 3862
Zero-point energy: 1118.1 kJ/mol
Entropy at 298.15 K (vibrations below 60 cm^-1 counted as 60): 662.6 J/(mol K)
Rotational constants (GHz): 0.341, 0.172, 0.141

49
CC[C@H]1[C@H](CCOC=O)[C@@]2(F)NCCCC[C@@]2(CCO)[C@@H]1Cl
H -3.528 -0.908 0.348
C 0.983 2.478 -0.972
H 3.173 -0.489 1.086
H 2.585 -1.534 -0.225
C 3.157 -0.637 0.006
H -1.490 1.123 -1.665
H 0.665 0.127 -3.368
H 2.658 0.376 -1.772
H -0.911 -2.458 0.632
H -0.713 2.847 -3.225
H -1.139 -2.219 2.951
O 4.491 -0.758 -0.489
C -0.525 -1.544 3.546
N -0.821 0.427 -1.961
C 0.832 1.157 1.116
H 2.226 2.210 -2.721
F 0.679 -1.112 -1.323
C -0.205 0.771 -3.240
C 0.041 0.052 -0.886
H 1.448 3.765 -2.608
C -4.646 -3.075 1.284
H -4.993 -4.103 1.151
H 1.640 3.120 -0.379
O -3.438 -2.936 0.735
O -5.264 -2.210 1.841
C -1.507 -1.654 0.201
C -2.870 -1.618 0.850
H 4.901 -1.511 -0.062
H -1.388 0.333 2.893
C 0.195 -0.163 1.522
H 3.263 1.410 -0.496
C -0.410 -0.158 2.922
H -1.631 -1.874 -0.859
H 0.222 0.455 3.567
H -0.963 -1.488 4.541
H -0.037 2.820 -0.769
H 0.944 -0.958 1.455
C 1.156 1.060 -0.395
H 0.485 2.411 -4.426
H -1.538 0.479 0.464
H 0.088 1.943 1.259
Cl 2.194 1.689 2.146
H 0.462 -1.996 3.640
C 2.585 0.579 -0.704
C 1.287 2.697 -2.453
H -2.832 -1.347 1.905
H -0.909 0.502 -4.028
C 0.181 2.235 -3.391
C -0.786 -0.316 0.353

CC[C@H]1[C@H](Cl)C[C@@H]2CCCC[C@]21N(C)c1cccc(C(C)=O)c1, C20H28ClNO

Frequencies (harmonic, cm-1): 17, 42, 48, 69, 75, 107, 129, 137, 141, 160, 171, 178, 187, 209, 232, 240, 256, 290, 296, 316, 326, 340, 363, 393, 401, 407, 436, 441, 456, 468, 485, 504, 525, 532, 550, 596, 607, 650, 652, 704, 711, 729, 761, 790, 815, 833, 853, 871, 881, 896, 906, 919, 920, 953, 963, 971, 984, 991, 995, 1010, 1043, 1046, 1056, 1078, 1084, 1105, 1110, 1114, 1122, 1128, 1143, 1147, 1149, 1154, 1180, 1184, 1205, 1208, 1235, 1242, 1264, 1278, 1282, 1295, 1298, 1315, 1326, 1335, 1339, 1349, 1355, 1362, 1371, 1372, 1380, 1382, 1389, 1394, 1397, 1424, 1425, 1464, 1479, 1480, 1487, 1490, 1492, 1494, 1498, 1503, 1508, 1512, 1514, 1526, 1532, 1538, 1622, 1645, 1741, 2965, 2986, 3017, 3018, 3032, 3038, 3046, 3046, 3048, 3062, 3074, 3078, 3080, 3083, 3084, 3100, 3113, 3115, 3119, 3120, 3121, 3130, 3166, 3185, 3214, 3231, 3242, 3254
Zero-point energy: 1173.8 kJ/mol
Entropy at 298.15 K (vibrations below 60 cm^-1 counted as 60): 638.6 J/(mol K)
Rotational constants (GHz): 0.349, 0.155, 0.138

51
CC[C@H]1[C@H](Cl)C[C@@H]2CCCC[C@]21N(C)c1cccc(C(C)=O)c1
C -0.708 -3.150 -3.890
C 0.784 -0.189 3.202
C -0.209 -1.927 -3.188
H -1.747 -2.097 0.657
C -1.845 0.114 2.953
C -0.690 -1.934 0.901
H 1.339 1.033 -3.650
H -3.848 0.706 2.394
H -0.590 -1.918 1.974
N -0.157 -0.719 0.320
C 3.164 2.835 0.865
H -2.673 0.110 0.276
C -2.823 1.035 2.223
C 0.430 -0.896 -3.871
H -3.227 1.771 0.237
H 0.994 1.185 -1.277
C 1.926 0.552 2.514
H -1.953 0.233 4.033
C -2.525 1.096 0.727
H -0.971 -2.446 -5.902
H -2.739 2.044 2.637
C -0.481 -3.265 -5.377
H -0.933 -2.677 -1.361
H 3.641 2.313 0.035
C 1.677 2.505 0.920
H -0.883 -4.213 -5.719
H 1.981 0.462 0.369
H 1.203 2.840 -0.006
C -0.420 0.487 2.560
H -0.948 2.545 0.911
C -0.414 -1.848 -1.812
H 0.597 -0.945 -4.936
H 3.321 3.904 0.730
H -0.123 -2.789 0.535
H 1.200 3.071 1.725
Cl 3.413 -0.442 2.417
C 1.421 1.013 1.121
H -2.086 -0.922 2.729
C 0.648 0.297 -1.777
H 0.849 -1.253 2.986
O -1.282 -4.031 -3.280
C 0.846 0.214 -3.146
H -0.330 1.542 2.857
H 0.814 -0.064 4.284
H 3.680 2.532 1.775
H -0.955 1.689 -0.620
C 0.020 -0.744 -1.058
C -0.085 0.571 1.051
H 0.583 -3.212 -5.606
C -1.096 1.565 0.451
H 2.214 1.419 3.105

CC[C@H]1[C@H](Cl)C[C@@H]2CCCC[C@@]21N(C)c1cccc(C(C)=O)c1, C20H28ClNO

Frequencies (harmonic, cm-1): 20, 26, 36, 49, 64, 93, 122, 140, 147, 161, 172, 176, 179, 202, 228, 247, 260, 280, 307, 313, 319, 330, 349, 367, 384, 390, 418, 432, 440, 463, 491, 494, 532, 547, 569, 607, 618, 642, 671, 703, 719, 747, 756, 809, 818, 824, 849, 878, 889, 901, 914, 925, 933, 938, 958, 966, 999, 1002, 1008, 1018, 1033, 1045, 1046, 1059, 1069, 1081, 1100, 1103, 1108, 1122, 1129, 1139, 1147, 1159, 1171, 1184, 1186, 1213, 1219, 1235, 1256, 1272, 1279, 1292, 1302, 1306, 1316, 1324, 1336, 1338, 1342, 1355, 1362, 1373, 1377, 1386, 1388, 1394, 1395, 1402, 1423, 1458, 1467, 1478, 1488, 1489, 1491, 1493, 1495, 1500, 1506, 1508, 1511, 1519, 1524, 1538, 1621, 1646, 1744, 2980, 3012, 3027, 3031, 3034, 3035, 3043, 3046, 3050, 3064, 3070, 3073, 3074, 3079, 3087, 3087, 3094, 3099, 3110, 3114, 3114, 3116, 3126, 3164, 3182, 3198, 3214, 3216
Zero-point energy: 1170.1 kJ/mol
Entropy at 298.15 K (vibrations below 60 cm^-1 counted as 60): 643.5 J/(mol K)
Rotational constants (GHz): 0.370, 0.166, 0.147

51
CC[C@H]1[C@H](Cl)C[C@@H]2CCCC[C@@]21N(C)c1cccc(C(C)=O)c1
H -0.323 4.084 -0.903
H -1.419 -2.123 -0.131
C 2.710 0.598 -0.988
H 1.123 -0.237 -3.140
H 0.071 1.721 2.660
H -2.517 1.839 1.411
H -0.581 0.217 -3.137
H 0.823 -1.753 0.519
H 2.650 1.375 -1.738
C -1.840 -1.695 -1.047
H -1.035 3.498 1.380
C -0.746 0.655 0.986
C 1.557 -0.111 -0.635
H 4.803 0.902 -0.658
H 1.020 -2.660 2.708
H -3.881 -2.391 -0.711
H -3.281 -0.983 0.840
C 3.931 0.331 -0.374
C 2.897 -1.387 0.946
C 1.817 -3.293 2.315
H 2.098 -4.029 3.062
H 0.874 2.799 -0.889
H -2.865 -3.524 -1.597
H -2.142 2.392 -0.621
C -0.080 3.114 1.013
H -3.486 -2.079 -2.393
C -1.160 2.101 -1.003
N 0.322 0.132 -1.263
H -0.397 -0.326 1.312
Cl -4.587 0.761 0.060
H 1.432 -3.797 1.429
C 0.389 0.423 -2.681
H -1.252 2.134 -2.088
H 4.961 -0.853 1.108
C -3.088 -2.468 -1.456
H 0.659 1.457 -2.925
C 0.182 1.719 1.573
H -1.072 -1.802 -1.812
C -0.862 0.656 -0.556
H 1.219 1.445 1.367
C -2.127 -0.211 -0.828
O 4.095 -2.667 2.523
C 1.684 -1.137 0.310
C -3.009 -0.016 0.426
C -2.201 0.799 1.437
H -2.654 0.168 -1.706
H 0.689 3.799 1.371
C 4.028 -0.641 0.608
C 3.031 -2.465 1.973
H -2.351 0.441 2.455
C -0.110 3.088 -0.511

CC[C@H]1[C@H](F)CO[C@@]1(C)C=O, C8H13FO2

Frequencies (harmonic, cm-1): 66, 84, 113, 150, 173, 200, 204, 238, 273, 296, 329, 357, 400, 456, 478, 550, 618, 714, 783, 861, 872, 889, 936, 967, 991, 1008, 1030, 1074, 1084, 1107, 1136, 1158, 1180, 1201, 1258, 1277, 1303, 1320, 1329, 1351, 1370, 1401, 1412, 1417, 1423, 1424, 1491, 1502, 1504, 1509, 1510, 1515, 1770, 2932, 3032, 3034, 3041, 3046, 3052, 3096, 3106, 3120, 3122, 3124, 3137, 3140
Zero-point energy: 532.6 kJ/mol
Entropy at 298.15 K (vibrations below 60 cm^-1 counted as 60): 437.7 J/(mol K)
Rotational constants (GHz): 1.338, 1.011, 0.831

24
CC[C@H]1[C@H](F)CO[C@@]1(C)C=O
C 0.353 -0.261 0.101
H 1.070 -0.979 -0.310
C -1.507 1.276 -0.765
C -0.582 -1.091 0.976
H 2.623 1.110 2.340
O -1.400 -0.992 -1.252
F 0.066 -2.246 1.411
H 0.870 1.234 -2.272
C 1.113 0.851 0.809
H -0.515 0.599 -3.171
O -1.849 1.590 0.350
H 1.562 -0.270 2.611
H 1.665 1.432 0.066
C 2.085 0.303 1.847
C -0.537 0.140 -1.075
H 0.405 1.530 1.282
H -0.908 -0.560 1.868
H -1.898 -2.524 0.011
C -1.750 -1.449 0.058
H 2.816 -0.361 1.385
C 0.192 0.387 -2.371
H -2.668 -0.963 0.393
H -1.972 1.742 -1.653
H 0.765 -0.497 -2.640

CC[C@H]1[C@@H](F)CO[C@]1(C)C=O, C8H13FO2

Frequencies (harmonic, cm-1): 40, 74, 94, 136, 178, 188, 228, 269, 278, 308, 313, 367, 396, 451, 517, 554, 708, 736, 774, 834, 884, 895, 931, 952, 966, 1002, 1018, 1059, 1081, 1113, 1123, 1163, 1174, 1215, 1251, 1271, 1297, 1312, 1343, 1363, 1380, 1394, 1403, 1408, 1415, 1419, 1490, 1503, 1504, 1510, 1510, 1515, 1780, 2943, 3022, 3038, 3039, 3045, 3053, 3096, 3107, 3119, 3122, 3124, 3126, 3142
Zero-point energy: 532.7 kJ/mol
Entropy at 298.15 K (vibrations below 60 cm^-1 counted as 60): 439.5 J/(mol K)
Rotational constants (GHz): 1.332, 1.059, 0.781

24
CC[C@H]1[C@@H](F)CO[C@]1(C)C=O
H 1.551 1.179 -0.461
H -2.517 -1.219 -0.701
C 0.131 -1.119 0.486
C -1.526 -1.278 -1.159
C -0.929 0.102 -1.265
H 0.895 3.549 0.020
H -1.649 0.866 -1.551
H 2.233 -0.822 0.914
H -0.200 2.817 -1.144
O -0.632 -2.021 -0.337
H -0.206 -2.554 2.133
H 1.123 1.401 1.228
H -1.600 -1.775 -2.123
H -1.151 0.562 0.781
F 0.076 0.101 -2.232
H 1.863 -1.225 -0.776
C -0.217 -1.470 1.923
C 0.146 2.770 -0.112
C 0.724 1.399 0.213
H 1.786 -2.477 0.469
H -0.697 3.002 0.540
O -0.482 -0.664 2.780
C -0.324 0.302 0.113
C 1.602 -1.424 0.261